Conformers (calculated, isolated molecules, atoms numbered as in the SMILES, hydrogens last, ±0.1 kcal/mol)

COC[C@@H](c1ccnnc1)c1onnc1NN:

conformer: shape | relative energy (kcal/mol)
1: C1-O2-C3-C4 -175°; O2-C3-C4-C5 173°; C3-C4-C5-C6 87°; C3-C4-C11-O12 180°; N14-C15-N16-N17 -9°; hydrogen bond N16-H···O2 2.12 Å | 0.00
2: C1-O2-C3-C4 111°; O2-C3-C4-C5 -61°; C3-C4-C5-C6 96°; C3-C4-C11-O12 128°; N14-C15-N16-N17 -24°; hydrogen bond N16-H···O2 2.03 Å | 0.68
3: C1-O2-C3-C4 -177°; O2-C3-C4-C5 62°; C3-C4-C5-C6 76°; C3-C4-C11-O12 -41°; N14-C15-N16-N17 -69° | 1.13
4: C1-O2-C3-C4 -170°; O2-C3-C4-C5 -63°; C3-C4-C5-C6 -3°; C3-C4-C11-O12 110°; N14-C15-N16-N17 148°; hydrogen bond N17-H···O2 2.15 Å | 1.60
5: C1-O2-C3-C4 85°; O2-C3-C4-C5 165°; C3-C4-C5-C6 72°; C3-C4-C11-O12 -46°; N14-C15-N16-N17 -145° | 1.86

CCO[C@@]12OCN[C@@H]1CO[C@@H]2NCc1cc(S(N)(=O)=O)ccn1:

1: C1-C2-O3-C4 -175°; C2-O3-C4-O5 63°; O10-C11-N12-C13 54°; C11-N12-C13-C14 -78°; N12-C13-C14-C15 127° | 0.00
2: C1-C2-O3-C4 -178°; C2-O3-C4-O5 -49°; O10-C11-N12-C13 59°; C11-N12-C13-C14 -74°; N12-C13-C14-C15 122° | 1.73
3: C1-C2-O3-C4 -176°; C2-O3-C4-O5 58°; O10-C11-N12-C13 167°; C11-N12-C13-C14 -49°; N12-C13-C14-C15 110° | 3.65
4: C1-C2-O3-C4 98°; C2-O3-C4-O5 -55°; O10-C11-N12-C13 175°; C11-N12-C13-C14 -67°; N12-C13-C14-C15 106° | 6.03
5: C1-C2-O3-C4 173°; C2-O3-C4-O5 53°; O10-C11-N12-C13 160°; C11-N12-C13-C14 -171°; N12-C13-C14-C15 -124° | 6.55